Enthalpies of isomers, computed (gas phase, 298.15 K, machine-learned potential, ±1.1 kJ/mol)

C11H15NO3:

| isomer | enthalpy above the lowest of these (kJ/mol) |
| --- | --- |
| CC[C@H]1CC[C@@H](C(=O)OC)c2cnoc21 | 0 |
| CC[C@H]1CC[C@H](C(=O)OC)c2cnoc21 | 2 |

C10H9F3O3S:

| isomer | enthalpy above the lowest of these (kJ/mol) |
| --- | --- |
| CS(=O)(=O)[C@H]1O[C@@H]1c1ccc(C(F)(F)F)cc1 | 0 |
| CS(=O)(=O)[C@H]1O[C@H]1c1ccc(C(F)(F)F)cc1 | 16 |